**Computed conformers (gas phase, atoms numbered as in the SMILES, hydrogens last, machine-learned potential, ±0.4 kJ/mol)**

ONc1ccc(CC[C@H]2COc3ocnc3C2)cc1

| conformer | shape | relative energy (kJ/mol) |
| --- | --- | --- |
| 1 | H20-O1-N2-C3 -123°; O1-N2-C3-C4 -155°; C5-C6-C7-C8 -66°; C6-C7-C8-C9 -59°; C7-C8-C9-C10 177° | 0.0 |
| 2 | H20-O1-N2-C3 123°; O1-N2-C3-C4 156°; C5-C6-C7-C8 109°; C6-C7-C8-C9 -61°; C7-C8-C9-C10 176° | 0.0 |
| 3 | H20-O1-N2-C3 -122°; O1-N2-C3-C4 -156°; C5-C6-C7-C8 73°; C6-C7-C8-C9 58°; C7-C8-C9-C10 67° | 2.5 |
| 4 | H20-O1-N2-C3 124°; O1-N2-C3-C4 153°; C5-C6-C7-C8 -109°; C6-C7-C8-C9 56°; C7-C8-C9-C10 66° | 2.5 |
| 5 | H20-O1-N2-C3 -122°; O1-N2-C3-C4 29°; C5-C6-C7-C8 -97°; C6-C7-C8-C9 174°; C7-C8-C9-C10 67° | 4.6 |

CC(C)(C)CC(=O)OC(=O)CC#N

| conformer | shape | relative energy (kJ/mol) |
| --- | --- | --- |
| 1 | C1-C2-C5-C6 61°; C2-C5-C6-O7 1°; C5-C6-O8-C9 162°; C6-O8-C9-O10 139°; O8-C9-C11-C12 -29° | 0.0 |
| 2 | C1-C2-C5-C6 -57°; C2-C5-C6-O7 -80°; C5-C6-O8-C9 169°; C6-O8-C9-O10 135°; O8-C9-C11-C12 -28° | 1.9 |
| 3 | C1-C2-C5-C6 -58°; C2-C5-C6-O7 -87°; C5-C6-O8-C9 -145°; C6-O8-C9-O10 27°; O8-C9-C11-C12 -170° | 6.1 |
| 4 | C1-C2-C5-C6 -179°; C2-C5-C6-O7 -84°; C5-C6-O8-C9 163°; C6-O8-C9-O10 -34°; O8-C9-C11-C12 -50° | 6.6 |
| 5 | C1-C2-C5-C6 -176°; C2-C5-C6-O7 -80°; C5-C6-O8-C9 67°; C6-O8-C9-O10 5°; O8-C9-C11-C12 177° | 8.8 |

O=C(Oc1ccccc1)[C@]12CN[C@@H]1CCCN2

| conformer | shape | relative energy (kJ/mol) |
| --- | --- | --- |
| 1 | O1-C2-O3-C4 1°; C2-O3-C4-C5 94°; O1-C2-C10-C11 71°; C2 on C10 axial; C11 on C10 equatorial; N12 on C13 equatorial | 0.0 |
| 2 | O1-C2-O3-C4 -1°; C2-O3-C4-C5 -65°; O1-C2-C10-C11 103°; C2 on C10 axial; C11 on C10 equatorial; N12 on C13 equatorial | 1.0 |
| 3 | O1-C2-O3-C4 0°; C2-O3-C4-C5 76°; O1-C2-C10-C11 104°; C2 on C10 axial; C11 on C10 equatorial; N12 on C13 equatorial | 1.8 |
| 4 | O1-C2-O3-C4 4°; C2-O3-C4-C5 -56°; O1-C2-C10-C11 -96°; C2 on C10 axial; C11 on C10 equatorial; N12 on C13 equatorial | 2.9 |
| 5 | O1-C2-O3-C4 2°; C2-O3-C4-C5 63°; O1-C2-C10-C11 -115°; C2 on C10 axial; C11 on C10 equatorial; N12 on C13 equatorial | 2.9 |

COC(=O)C(=O)C(=O)c1ccc(C)cc1

| conformer | shape | relative energy (kJ/mol) |
| --- | --- | --- |
| 1 | C1-O2-C3-O4 -1°; O2-C3-C5-O6 42°; C3-C5-C7-O8 47°; C5-C7-C9-C10 -174° | 0.0 |
| 2 | C1-O2-C3-O4 -1°; O2-C3-C5-O6 44°; C3-C5-C7-O8 46°; C5-C7-C9-C10 8° | 0.1 |
| 3 | C1-O2-C3-O4 1°; O2-C3-C5-O6 -39°; C3-C5-C7-O8 -50°; C5-C7-C9-C10 176° | 0.2 |
| 4 | C1-O2-C3-O4 -2°; O2-C3-C5-O6 136°; C3-C5-C7-O8 -40°; C5-C7-C9-C10 -7° | 2.1 |

CC(C)[C@@H]1C=C[C@H](CC(=O)O)C=C1

| conformer | shape | relative energy (kJ/mol) |
| --- | --- | --- |
| 1 | C1-C2-C4-C5 -170°; C6-C7-C8-C9 169°; C7-C8-C9-O10 -13°; C8-C9-O11-H27 178° | 0.0 |
| 2 | C1-C2-C4-C5 61°; C6-C7-C8-C9 169°; C7-C8-C9-O10 -13°; C8-C9-O11-H27 178° | 0.0 |
| 3 | C1-C2-C4-C5 -170°; C6-C7-C8-C9 58°; C7-C8-C9-O10 -126°; C8-C9-O11-H27 180° | 3.6 |
| 4 | C1-C2-C4-C5 -179°; C6-C7-C8-C9 170°; C7-C8-C9-O10 -14°; C8-C9-O11-H27 178° | 4.1 |
| 5 | C1-C2-C4-C5 -171°; C6-C7-C8-C9 -66°; C7-C8-C9-O10 -87°; C8-C9-O11-H27 -177° | 5.1 |

CC(C)[C@@H]1C=C[C@@H](CC(=O)O)C=C1

| conformer | shape | relative energy (kJ/mol) |
| --- | --- | --- |
| 1 | C1-C2-C4-C5 -65°; C6-C7-C8-C9 -169°; C7-C8-C9-O10 12°; C8-C9-O11-H27 -178° | 0.0 |
| 2 | C1-C2-C4-C5 -66°; C6-C7-C8-C9 -67°; C7-C8-C9-O10 -13°; C8-C9-O11-H27 178° | 0.0 |
| 3 | C1-C2-C4-C5 67°; C6-C7-C8-C9 -59°; C7-C8-C9-O10 125°; C8-C9-O11-H27 -179° | 3.7 |
| 4 | C1-C2-C4-C5 -178°; C6-C7-C8-C9 -170°; C7-C8-C9-O10 15°; C8-C9-O11-H27 -178° | 4.2 |